# Calculated reaction energies (gas phase, 298.15 K, ±0.4 to 0.9 kcal/mol)

| reaction | type | heat of reaction (kcal/mol) | ΔG (kcal/mol) | log10 K |
| --- | --- | --- | --- | --- |
| CC(=O)OCSC(C)=O + C (methane) ⇌ CC (ethane) + CC(=O)OCSC=O | exchange of groups with methane | 11.8 | 11.5 | -8.5 |
| CC(=O)OCSC(C)=O + OO (hydrogen peroxide) ⇌ CC(=O)OCS(=O)C(C)=O + O (water) | oxidation of the sulfur atom with hydrogen peroxide | -40.7 | -38.4 | 28.1 |
| CC(=O)OCSC(C)=O + O (water) ⇌ CC(=O)O (acetic acid) + CC(=O)SCO | hydrolysis of the C(=O)-O bond | 0.4 | -0.5 | 0.4 |
| CC(=O)OCSC(C)=O + ClCl (chlorine) ⇌ CC(=O)OCSC(=O)CCl + Cl (hydrogen chloride) | chlorination of a saturated carbon | -22.6 | -21.5 | 15.7 |
| C=Cc1nsc(CC)n1 + Cl (hydrogen chloride) ⇌ CCc1nc(CCCl)ns1 | addition of hydrogen chloride to the C=C bond | -12.9 | -2.3 | 1.7 |
| C=Cc1nsc(CC)n1 + O (water) ⇌ CCc1nc(C(C)O)ns1 | addition of water to the C=C bond | -10.1 | 0.9 | -0.6 |
| C=Cc1nsc(CC)n1 + C=CC=C (1,3-butadiene) ⇌ CCc1nc(C2CC=CCC2)ns1 | Diels-Alder reaction with 1,3-butadiene | -38.1 | -23.6 | 17.3 |
| C=Cc1nsc(CC)n1 + BrBr (bromine) ⇌ CCc1nc(C(Br)CBr)ns1 | addition of bromine to the C=C bond | -25.7 | -14.2 | 10.4 |
| CC(=O)NC1C(=O)OCC1C1CC1 + [H][H] (hydrogen) ⇌ CCCC1COC(=O)C1NC(C)=O | opening of the three-membered ring with hydrogen | -35.3 | -27.8 | 20.4 |
| CC(=O)NC1C(=O)OCC1C1CC1 + ClCl (chlorine) ⇌ CC(=O)NC1C(=O)OCC1(Cl)C1CC1 + Cl (hydrogen chloride) | chlorination of a saturated carbon | -29.4 | -28.8 | 21.1 |
| CC(=O)NC1C(=O)OCC1C1CC1 + O (water) ⇌ CC(=O)O (acetic acid) + NC1C(=O)OCC1C1CC1 | hydrolysis of the C(=O)-N bond | 6.1 | 4.4 | -3.2 |
| CC(=O)NC1C(=O)OCC1C1CC1 + ClCl (chlorine) ⇌ CC(=O)NC1C(=O)OC(Cl)C1C1CC1 + Cl (hydrogen chloride) | chlorination of a saturated carbon | -29.3 | -28.8 | 21.1 |
| O=C(Cl)CCl + ClCl (chlorine) ⇌ O=C(Cl)C(Cl)Cl + Cl (hydrogen chloride) | chlorination of a saturated carbon | -22.1 | -21.5 | 15.8 |
| O=C(Cl)CCl + C (methane) ⇌ CC(=O)Cl (acetyl chloride) + CCl (chloromethane) | exchange of groups with methane | -1.5 | -2.9 | 2.1 |
| O=C(Cl)CCl + C (methane) ⇌ CCCl (chloroethane) + O=CCl | exchange of groups with methane | 5.0 | 3.2 | -2.3 |
| O=C(Cl)CCl + O (water) ⇌ O=C(Cl)CO + Cl (hydrogen chloride) | exchange of chlorine for hydroxyl | 1.7 | 2.0 | -1.5 |
| CC(C)(C)c1ccc2c(F)c[nH]c2c1 + ClCl (chlorine) ⇌ CC(C)(C)c1cc2[nH]cc(F)c2cc1Cl + Cl (hydrogen chloride) | chlorination of the aromatic ring | -25.1 | -24.3 | 17.8 |
| CC(C)(C)c1ccc2c(F)c[nH]c2c1 + C (methane) ⇌ CC (ethane) + CC(C)c1ccc2c(F)c[nH]c2c1 | exchange of groups with methane | 3.8 | 2.1 | -1.6 |
| CC(C)(C)c1ccc2c(F)c[nH]c2c1 + ClCl (chlorine) ⇌ CC(C)(CCl)c1ccc2c(F)c[nH]c2c1 + Cl (hydrogen chloride) | chlorination of a saturated carbon | -28.7 | -28.0 | 20.5 |
| CC(C)(C)c1ccc2c(F)c[nH]c2c1 + O[N+](=O)[O-] (nitric acid) ⇌ CC(C)(C)c1cc2[nH]cc(F)c2cc1[N+](=O)[O-] + O (water) | nitration of the aromatic ring with nitric acid | -23.5 | -21.8 | 16.0 |
| O=[N+]([O-])c1nnno1 + 3 [H][H] (hydrogen) ⇌ Nc1nnno1 + 2 O (water) | reduction of the nitro group with hydrogen | -136.4 | -132.9 | 97.4 |